**Calculated effects of one substituent (gas phase, 298.15 K, from a machine-learned potential, ±0.03 eV)**

**Bond dissociation enthalpy**

substituent: molecule, product, bond dissociation enthalpy (eV)
propynyl: CC#CC(Cc1ccccc1)c1ccccc1, CC#C[CH]Cc1ccccc1 + [c]1ccccc1, 3.977
cyano: N#CC(Cc1ccccc1)c1ccccc1, N#C[CH]Cc1ccccc1 + [c]1ccccc1, 4.141
methoxy: COC(Cc1ccccc1)c1ccccc1, CO[CH]Cc1ccccc1 + [c]1ccccc1, 4.362
methyl: CC(Cc1ccccc1)c1ccccc1, C[CH]Cc1ccccc1 + [c]1ccccc1, 4.434
bromo: BrC(Cc1ccccc1)c1ccccc1, Br[CH]Cc1ccccc1 + [c]1ccccc1, 4.451
cyanomethyl: N#CCC(Cc1ccccc1)c1ccccc1, N#CC[CH]Cc1ccccc1 + [c]1ccccc1, 4.469
methylsulfonyl: CS(=O)(=O)C(Cc1ccccc1)c1ccccc1, CS(=O)(=O)[CH]Cc1ccccc1 + [c]1ccccc1, 4.504
H: c1ccc(CCc2ccccc2)cc1, [c]1ccccc1 + [CH2]Cc1ccccc1, 4.508

substituent: molecule, product, bond dissociation enthalpy (eV)
mercapto: O=C(CCc1ccccc1)Nc1cccc(S)c1, O=C(CCc1ccccc1)[N]c1cccc(S)c1 + [H], 4.107
hydroxy: O=C(CCc1ccccc1)Nc1cccc(O)c1, O=C(CCc1ccccc1)[N]c1cccc(O)c1 + [H], 4.144
H: O=C(CCc1ccccc1)Nc1ccccc1, O=C(CCc1ccccc1)[N]c1ccccc1 + [H], 4.150
chloro: O=C(CCc1ccccc1)Nc1cccc(Cl)c1, O=C(CCc1ccccc1)[N]c1cccc(Cl)c1 + [H], 4.197
bromo: O=C(CCc1ccccc1)Nc1cccc(Br)c1, O=C(CCc1ccccc1)[N]c1cccc(Br)c1 + [H], 4.203
methyl: Cc1cccc(NC(=O)CCc2ccccc2)c1, Cc1cccc([N]C(=O)CCc2ccccc2)c1 + [H], 4.228
amino: Nc1cccc(NC(=O)CCc2ccccc2)c1, Nc1cccc([N]C(=O)CCc2ccccc2)c1 + [H], 4.234
fluoro: O=C(CCc1ccccc1)Nc1cccc(F)c1, O=C(CCc1ccccc1)[N]c1cccc(F)c1 + [H], 4.284

**Deprotonation enthalpy**

substituent: molecule, product, deprotonation enthalpy (eV)
nitro: O=[N+]([O-])c1cc(O)n[nH]1, O=[N+]([O-])c1cc(O)n[n-]1, 14.324
cyano: N#Cc1cc(O)n[nH]1, N#Cc1cc(O)n[n-]1, 14.410
formyl: O=Cc1cc(O)n[nH]1, O=Cc1cc(O)n[n-]1, 14.626
trifluoromethyl: Oc1cc(C(F)(F)F)[nH]n1, Oc1cc(C(F)(F)F)[n-]n1, 14.626
bromo: Oc1cc(Br)[nH]n1, Oc1cc(Br)[n-]n1, 14.776
carboxy: O=C(O)c1cc(O)n[nH]1, O=C(O)c1cc(O)n[n-]1, 14.802
dihydroxyboryl: OB(O)c1cc(O)n[nH]1, OB(O)c1cc(O)n[n-]1, 14.898
acetamido: CC(=O)Nc1cc(O)n[nH]1, CC(=O)Nc1cc(O)n[n-]1, 14.926
mercapto: Oc1cc(S)[nH]n1, Oc1cc(S)[n-]n1, 14.993
methylthio: CSc1cc(O)n[nH]1, CSc1cc(O)n[n-]1, 15.071
benzyl: Oc1cc(Cc2ccccc2)[nH]n1, Oc1cc(Cc2ccccc2)[n-]n1, 15.130
aminomethyl: NCc1cc(O)n[nH]1, NCc1cc(O)n[n-]1, 15.193
tert-butyl: CC(C)(C)c1cc(O)n[nH]1, CC(C)(C)c1cc(O)n[n-]1, 15.221
cyclopropyl: Oc1cc(C2CC2)[nH]n1, Oc1cc(C2CC2)[n-]n1, 15.222
isopropyl: CC(C)c1cc(O)n[nH]1, CC(C)c1cc(O)n[n-]1, 15.250
H: Oc1cc[nH]n1, Oc1cc[n-]n1, 15.293